Geometry, computed (isolated molecules, Å, at the energy minimum)

21
C9H9NO2
H 1.367 -1.690 -2.546
H -0.577 0.466 -2.922
C 0.716 -0.906 -2.161
C 1.130 0.812 2.159
C -0.160 -1.482 -1.085
C 0.308 1.835 2.611
H 1.349 -0.842 0.794
H 2.105 0.663 2.602
C -1.376 1.172 1.015
C -0.540 0.152 0.572
H -1.597 2.801 2.379
H 0.639 2.488 3.404
N 0.001 -0.288 -3.269
C -0.217 -2.774 -0.818
O -0.246 -3.921 -0.615
C 0.713 -0.039 1.137
H 1.363 -0.145 -1.719
C -0.948 2.009 2.034
H -0.627 -0.959 -3.693
H -2.347 1.290 0.556
O -1.056 -0.642 -0.434
SMILES: NCC(=C=O)Oc1ccccc1

21
C9H7BrN2O2
C 0.084 -0.886 1.648
N 0.189 1.491 2.312
H -2.220 -0.453 0.339
C -0.439 0.082 -2.490
C -1.364 -0.369 -0.317
H 1.875 0.310 1.984
N -0.764 0.682 -4.991
H 1.700 -0.027 -2.645
Br 1.035 -2.575 1.907
H 2.016 -0.630 -0.273
O -1.027 1.489 2.439
C 0.849 -0.122 -1.988
H -0.881 -1.027 2.120
H 0.949 -0.072 3.456
H -2.539 0.120 -2.049
C 0.883 0.164 2.397
C -0.620 0.415 -3.873
C -1.547 -0.041 -1.653
C 1.020 -0.450 -0.654
C -0.084 -0.577 0.190
O 0.885 2.475 2.140
SMILES: N#Cc1ccc([C@@H](Br)C[N+](=O)[O-])cc1

27
C9H8F2N6O2
F 3.786 -0.860 -1.163
N -3.594 1.307 -2.568
C 2.474 -1.090 -1.373
O -4.301 1.314 -0.411
C 0.403 -0.249 -0.398
C -0.437 -0.124 0.710
H 2.131 -0.598 -2.273
C 3.009 -0.735 1.822
C -3.437 1.113 -1.242
C -2.608 0.456 1.600
F 2.345 -2.435 -1.513
N 2.057 -1.278 0.953
N 3.244 0.596 1.656
H -0.092 -0.364 1.703
C -3.245 0.521 2.622
H 3.078 1.004 0.755
H -3.851 0.598 3.490
H 4.024 0.945 2.184
H 2.073 -2.287 0.919
H -2.827 1.135 -3.192
C -1.726 0.321 0.488
H -4.475 1.654 -2.896
N 0.027 0.034 -1.639
C -2.070 0.612 -0.852
N -1.210 0.466 -1.849
N 1.745 -0.636 -0.236
O 3.477 -1.420 2.702
SMILES: C#Cc1cc(N(NC(N)=O)C(F)F)nnc1C(N)=O

30
C12H14O3S
C -0.616 -1.360 -0.249
H -1.640 1.079 -0.085
C 2.960 -1.338 -1.774
O 1.326 -0.179 -3.117
C -0.814 -0.598 0.869
C 0.557 2.384 -0.324
C -1.471 0.751 0.947
H 1.079 2.653 1.732
H 0.234 -3.355 -0.711
S -0.235 -1.403 2.276
H -2.727 0.469 2.726
C -0.000 -2.611 0.035
C -2.782 0.694 1.667
H 2.638 -1.809 -0.847
H 2.987 -2.066 -2.576
H -4.011 1.117 0.012
C -3.953 0.889 1.068
H 1.066 2.096 -2.379
C 0.266 -2.765 1.365
H -0.030 3.268 -0.534
O 1.965 0.685 -1.135
H -0.899 -1.031 -1.239
H 3.950 -0.917 -1.610
C 0.620 1.903 1.090
H 0.732 -3.602 1.858
H 1.210 0.987 1.151
H -4.882 0.823 1.614
C 1.998 -0.248 -2.124
C 1.147 1.780 -1.351
O -0.677 1.703 1.645
SMILES: C=C[C@@H](OC/C=C\OC(C)=O)c1cccs1